**Binding of pairs of molecules (calculated, isolated molecules, best geometry found, against the relaxed molecules far apart, ±0.4 kJ/mol)**

{"pair": "CCN(C)C=O with trimethylamine, CN(C)C", "interaction_energy_kj_per_mol": -21, "closest_contact": "H···H 2.44 Å"}
{"pair": "pyridinium, c1cc[nH+]cc1 with methanethiol, CS", "interaction_energy_kj_per_mol": -56, "closest_contact": "H···S 2.22 Å"}